# Geometry (computed, gas phase, Å, at the energy minimum)

## c1ccc(-c2cnc(C3CC3)cn2)cc1, C13H12N2

Rotational constants (GHz): 2.411, 0.270, 0.249

27
C13H12N2
C 2.8820 -0.3057 -1.0943
C -2.2181 1.2341 2.5597
H -1.7830 1.5313 3.5028
H 0.1088 -1.7752 -2.3784
N -1.7058 0.4085 0.3461
H -3.7660 -0.1799 1.8778
H 4.1426 -1.9458 -3.7803
C 0.5531 -0.1375 -0.2399
C -0.8089 -0.0262 -0.5340
C 1.1417 -1.4722 -2.2784
H 1.7597 -2.5792 -4.0046
N 1.0102 0.2419 0.9609
H -4.0216 0.4383 3.5841
C 0.1154 0.6867 1.8350
C -1.2500 0.7630 1.5514
C 3.4154 -1.5848 -3.0671
C 3.8144 -0.7697 -2.0121
C -3.5842 0.5920 2.6100
H 0.4898 0.9927 2.8043
C -3.4426 1.9883 2.1023
H 4.8541 -0.4939 -1.9054
H -3.7828 2.8004 2.7257
H 3.1833 0.3232 -0.2697
H -1.1858 -0.2800 -1.5156
H -3.5316 2.1334 1.0366
C 1.5332 -0.6470 -1.2213
C 2.0767 -1.9366 -3.1954

## c1ccc(Cc2cnccn2)cc1, C11H10N2

Rotational constants (GHz): 1.911, 0.468, 0.435

23
C11H10N2
C 0.8507 -1.2688 -0.0340
H 2.6328 0.5296 1.0416
N -0.2611 -0.8088 2.0771
N 1.7256 1.0223 2.8256
C 1.7771 0.3469 1.6800
C 0.7913 -0.5632 1.2928
C -0.1397 0.9052 -2.9985
H -3.2176 -0.0175 -1.9339
C 0.6647 0.7777 3.5964
H 1.8853 -1.3304 -0.3712
H -1.8468 -1.2199 -0.2650
C -1.5258 0.8223 -2.9556
C -2.1397 0.0530 -1.9714
H -1.1634 -0.3271 3.8688
H 0.5982 1.3171 4.5312
C -0.3154 -0.1331 3.2256
H 1.7084 0.2847 -2.1003
H -2.1244 1.3517 -3.6833
C 0.6282 0.2209 -2.0607
C 0.0214 -0.5516 -1.0736
H 0.3454 1.4998 -3.7598
H 0.4761 -2.2823 0.1044
C -1.3714 -0.6284 -1.0360

## c1cnc(C2CC2)cn1, C7H8N2

Rotational constants (GHz): 4.500, 1.177, 1.006

17
C7H8N2
C -2.2302 0.0195 0.5569
H -0.8648 1.6343 1.2287
H 3.1639 -0.4791 -2.2926
H 1.1736 2.2442 0.0669
C 0.2521 0.2977 -0.0556
H -1.7535 -0.1575 2.7187
C 1.3536 -1.1923 -1.3666
H -2.2820 -0.6391 -0.2965
C -0.8771 0.6283 0.8351
C 2.3280 -0.2446 -1.6485
N 0.3145 -0.9323 -0.5733
N 2.2734 0.9892 -1.1418
H -0.9660 -1.4183 1.6459
C 1.2359 1.2473 -0.3516
C -1.4366 -0.4507 1.7301
H -3.0949 0.6396 0.7345
H 1.4100 -2.1863 -1.7904